Vibrations (computed, isolated molecules, harmonic)

C#Cc1nnn(CCCC(C)=O)n1, C8H10N4O

Harmonic vibrations (cm^-1): 21, 33, 56, 94, 115, 141, 160, 176, 255, 295, 367, 384, 444, 469, 490, 537, 571, 615, 649, 684, 713, 718, 763, 779, 802, 899, 941, 979, 1028, 1047, 1071, 1095, 1112, 1162, 1209, 1216, 1234, 1295, 1335, 1377, 1387, 1392, 1408, 1415, 1418, 1466, 1475, 1479, 1486, 1490, 1499, 1774, 2198, 3038, 3042, 3066, 3079, 3104, 3114, 3120, 3165, 3170, 3464
Zero-point energy: 112.3 kcal/mol
Entropy at 298.15 K (vibrations below 60 cm^-1 counted as 60): 471.5 J/(mol K)
Rotational constants (GHz): 1.810, 0.427, 0.394

C#Cc1nnnc(C(=O)C2CCCCC2)c1SCC(F)(F)F, C14H14F3N3OS

Harmonic vibrations (cm^-1): 17, 22, 32, 42, 49, 60, 83, 118, 130, 143, 166, 183, 192, 217, 241, 246, 285, 309, 337, 349, 364, 381, 391, 430, 437, 458, 508, 524, 538, 540, 566, 584, 613, 648, 671, 674, 704, 754, 777, 800, 805, 826, 847, 857, 867, 888, 901, 910, 914, 942, 963, 1031, 1053, 1067, 1073, 1094, 1112, 1120, 1129, 1170, 1174, 1214, 1225, 1269, 1276, 1286, 1292, 1303, 1306, 1326, 1340, 1349, 1366, 1378, 1383, 1389, 1393, 1418, 1462, 1485, 1491, 1493, 1498, 1498, 1510, 1537, 1751, 2175, 3016, 3019, 3023, 3027, 3036, 3044, 3076, 3079, 3080, 3084, 3092, 3093, 3160, 3454
Zero-point energy: 167.3 kcal/mol
Entropy at 298.15 K (vibrations below 60 cm^-1 counted as 60): 624.7 J/(mol K)
Rotational constants (GHz): 0.384, 0.194, 0.158